**Bond strengths, calculated (gas phase, 298.15 K, ±0.02 eV)**

O=C(CBr)Nc1cccc(C2CC2)c1

| bond | radicals formed | bond dissociation enthalpy (eV) |
| --- | --- | --- |
| C-C | O=[C]Nc1cccc(C2CC2)c1 + [CH2]Br | 3.738 |
| C-Br | [CH2]C(=O)Nc1cccc(C2CC2)c1 + [Br] | 2.874 |
| C-N | O=[C]CBr + [NH]c1cccc(C2CC2)c1 | 3.679 |
| C-N | [NH]C(=O)CBr + [c]1cccc(C2CC2)c1 | 4.893 |
| C-C | O=C(CBr)Nc1c[c]ccc1 + [CH]1CC1 | 4.910 |
| C-H | O=C([CH]Br)Nc1cccc(C2CC2)c1 + [H] | 4.073 |
| N-H | O=C(CBr)[N]c1cccc(C2CC2)c1 + [H] | 4.238 |
| C-H | O=C(CBr)Nc1[c]ccc(C2CC2)c1 + [H] | 4.934 |
| C-H | O=C(CBr)Nc1c[c]cc(C2CC2)c1 + [H] | 4.893 |
| C-H | O=C(CBr)Nc1cc[c]c(C2CC2)c1 + [H] | 4.910 |
| C-H | O=C(CBr)Nc1cccc([C]2CC2)c1 + [H] | 4.259 |
| C-H | O=C(CBr)Nc1cccc(C2[CH]C2)c1 + [H] | 4.693 |
| C-H | O=C(CBr)Nc1[c]c(C2CC2)ccc1 + [H] | 4.881 |

COP(=O)(OC)OC(C)CCC1CC1

| bond | radicals formed | bond dissociation enthalpy (eV) |
| --- | --- | --- |
| C-O | [CH3] + COP([O])(=O)OC(C)CCC1CC1 | 3.886 |
| O-P | C[O] + CO[P](=O)OC(C)CCC1CC1 | 4.908 |
| O-P | CO[P](=O)OC + CC([O])CCC1CC1 | 5.006 |
| C-O | COP([O])(=O)OC + C[CH]CCC1CC1 | 4.126 |
| C-C | COP(=O)(OC)O[CH]CCC1CC1 + [CH3] | 3.948 |
| C-C | C[CH]OP(=O)(OC)OC + [CH2]CC1CC1 | 3.956 |
| C-C | [CH2]C(C)OP(=O)(OC)OC + [CH2]C1CC1 | 3.858 |
| C-C | [CH2]CC(C)OP(=O)(OC)OC + [CH]1CC1 | 4.315 |
| C-H | [CH2]OP(=O)(OC)OC(C)CCC1CC1 + [H] | 4.397 |
| C-H | COP(=O)(OC)O[C](C)CCC1CC1 + [H] | 4.272 |
| C-H | [CH2]C(CCC1CC1)OP(=O)(OC)OC + [H] | 4.467 |
| C-H | COP(=O)(OC)OC(C)[CH]CC1CC1 + [H] | 4.323 |
| C-H | COP(=O)(OC)OC(C)C[CH]C1CC1 + [H] | 4.227 |
| C-H | COP(=O)(OC)OC(C)CC[C]1CC1 + [H] | 4.588 |
| C-H | COP(=O)(OC)OC(C)CCC1[CH]C1 + [H] | 4.709 |

CCC1C(=O)NC(=O)C1c1ccncc1

| bond | radicals formed | bond dissociation enthalpy (eV) |
| --- | --- | --- |
| C-C | [CH3] + [CH2]C1C(=O)NC(=O)C1c1ccncc1 | 3.930 |
| C-C | [CH2]C + O=C1[CH]C(c2ccncc2)C(=O)N1 | 3.675 |
| C-C | CCC1[CH]C(=O)NC1=O + [c]1ccncc1 | 4.151 |
| C-H | [CH2]CC1C(=O)NC(=O)C1c1ccncc1 + [H] | 4.393 |
| C-H | C[CH]C1C(=O)NC(=O)C1c1ccncc1 + [H] | 4.300 |
| C-H | CC[C]1C(=O)NC(=O)C1c1ccncc1 + [H] | 3.930 |
| N-H | CCC1C(=O)[N]C(=O)C1c1ccncc1 + [H] | 5.313 |
| C-H | CCC1[C](c2ccncc2)C(=O)NC1=O + [H] | 3.584 |
| C-H | CCC1C(=O)NC(=O)C1c1[c]cncc1 + [H] | 4.918 |
| C-H | CCC1C(=O)NC(=O)C1c1c[c]ncc1 + [H] | 4.660 |

COCCC(C)OC

| bond | radicals formed | bond dissociation enthalpy (eV) |
| --- | --- | --- |
| C-O | [CH3] + COC(C)CC[O] | 3.618 |
| C-O | C[O] + [CH2]CC(C)OC | 3.752 |
| C-C | [CH2]OC + [CH2]C(C)OC | 3.834 |
| C-C | [CH2]COC + C[CH]OC | 3.761 |
| C-C | CO[CH]CCOC + [CH3] | 3.758 |
| C-O | C[CH]CCOC + C[O] | 3.770 |
| C-O | COCCC(C)[O] + [CH3] | 3.615 |
| C-H | [CH2]OCCC(C)OC + [H] | 4.162 |
| C-H | CO[CH]CC(C)OC + [H] | 4.143 |
| C-H | COC[CH]C(C)OC + [H] | 4.388 |
| C-H | COCC[C](C)OC + [H] | 4.144 |
| C-H | [CH2]C(CCOC)OC + [H] | 4.421 |
| C-H | [CH2]OC(C)CCOC + [H] | 4.136 |

O=S(=O)(O)OCC(O)CC1CC1

| bond | radicals formed | bond dissociation enthalpy (eV) |
| --- | --- | --- |
| O-S | O=[S](=O)OCC(O)CC1CC1 + [OH] | 4.190 |
| O-S | O=[S](=O)O + [O]CC(O)CC1CC1 | 3.794 |
| C-O | [O]S(=O)(=O)O + [CH2]C(O)CC1CC1 | 4.123 |
| C-C | [CH2]OS(=O)(=O)O + O[CH]CC1CC1 | 4.009 |
| C-O | O=S(=O)(O)OC[CH]CC1CC1 + [OH] | 4.358 |
| C-C | O=S(=O)(O)OC[CH]O + [CH2]C1CC1 | 3.744 |
| C-C | [CH2]C(O)COS(=O)(=O)O + [CH]1CC1 | 4.302 |
| O-H | [O]S(=O)(=O)OCC(O)CC1CC1 + [H] | 4.899 |
| C-H | O=S(=O)(O)O[CH]C(O)CC1CC1 + [H] | 4.347 |
| C-H | O=S(=O)(O)OC[C](O)CC1CC1 + [H] | 4.101 |
| O-H | [O]C(COS(=O)(=O)O)CC1CC1 + [H] | 4.687 |
| C-H | O=S(=O)(O)OCC(O)[CH]C1CC1 + [H] | 4.218 |
| C-H | O=S(=O)(O)OCC(O)C[C]1CC1 + [H] | 4.594 |
| C-H | O=S(=O)(O)OCC(O)CC1[CH]C1 + [H] | 4.734 |

C#CCc1cccc(Br)c1

| bond | radicals formed | bond dissociation enthalpy (eV) |
| --- | --- | --- |
| C-C | [C]#C + [CH2]c1cccc(Br)c1 | 4.836 |
| C-C | C#C[CH2] + Brc1c[c]ccc1 | 3.925 |
| C-Br | C#CCc1c[c]ccc1 + [Br] | 3.530 |
| C-H | [C]#CCc1cccc(Br)c1 + [H] | 5.786 |
| C-H | C#C[CH]c1cccc(Br)c1 + [H] | 3.425 |
| C-H | C#CCc1[c]ccc(Br)c1 + [H] | 4.925 |
| C-H | C#CCc1c[c]cc(Br)c1 + [H] | 4.892 |
| C-H | C#CCc1cc[c]c(Br)c1 + [H] | 4.958 |
| C-H | C#CCc1[c]c(Br)ccc1 + [H] | 4.954 |

Nc1ccc(CC=S)cc1

| bond | radicals formed | bond dissociation enthalpy (eV) |
| --- | --- | --- |
| C-N | [NH2] + S=CCc1cc[c]cc1 | 4.529 |
| C-C | Nc1cc[c]cc1 + [CH2]C=S | 3.647 |
| C-C | [CH2]c1ccc(N)cc1 + [CH]=S | 3.132 |
| N-H | [NH]c1ccc(CC=S)cc1 + [H] | 3.940 |
| C-H | Nc1[c]cc(CC=S)cc1 + [H] | 4.910 |
| C-H | Nc1c[c]c(CC=S)cc1 + [H] | 4.879 |
| C-H | Nc1ccc([CH]C=S)cc1 + [H] | 3.105 |
| C-H | Nc1ccc(C[C]=S)cc1 + [H] | 4.010 |

C=Cc1cccc(C=CCS)c1

| bond | radicals formed | bond dissociation enthalpy (eV) |
| --- | --- | --- |
| C-C | [CH]=C + SCC=Cc1c[c]ccc1 | 5.023 |
| C-C | C=Cc1c[c]ccc1 + [CH]=CCS | 5.076 |
| C-C | [CH]=Cc1cccc(C=C)c1 + [CH2]S | 4.135 |
| C-S | [CH2]C=Cc1cccc(C=C)c1 + [SH] | 2.433 |
| C-H | [CH]=Cc1cccc(C=CCS)c1 + [H] | 4.809 |
| C-H | C=[C]c1cccc(C=CCS)c1 + [H] | 4.473 |
| C-H | C=Cc1[c]ccc(C=CCS)c1 + [H] | 4.879 |
| C-H | C=Cc1c[c]cc(C=CCS)c1 + [H] | 4.885 |
| C-H | C=Cc1cc[c]c(C=CCS)c1 + [H] | 4.876 |
| C-H | C=Cc1cccc([C]=CCS)c1 + [H] | 4.536 |
| C-H | C=Cc1cccc(C=[C]CS)c1 + [H] | 4.755 |
| C-H | C=Cc1cccc(C=C[CH]S)c1 + [H] | 3.418 |
| S-H | C=Cc1cccc(C=CC[S])c1 + [H] | 3.808 |
| C-H | C=Cc1[c]c(C=CCS)ccc1 + [H] | 4.875 |